# Calculated reaction enthalpies from bond strengths (gas phase, 298.15 K, bond dissociation enthalpies in kcal/mol, from a machine-learned potential, ±0.5 kcal/mol)

C(CC1CC1)=NCC1CC1 + hydrogen bromide, Br -> BrCC1CC1 + N=CCC1CC1: ΔH 1.2 kcal/mol
  broken: C-N in C(CC1CC1)=NCC1CC1 72.3, Br-H in hydrogen bromide, Br 87.2
  formed: C-Br in BrCC1CC1 68.8, N-H in N=CCC1CC1 89.5